## Heats of reaction (calculated, isolated molecules, 298.15 K, ±0.6 kcal/mol)

reaction,ΔH (kcal/mol)
C#CCC(C)(N)O + ClCl = C#CCC(N)(O)CCl + Cl,-26.8